**Conformers (calculated, isolated molecules, atoms numbered as in the SMILES, hydrogens last, machine-learned potential, ±0.4 kJ/mol)**

CC(=O)Oc1nc(C(C)=O)cs1

| conformer | shape | relative energy (kJ/mol) |
| --- | --- | --- |
| 1 | C1-C2-O4-C5 175°; C2-O4-C5-N6 -85°; N6-C7-C8-C9 1° | 0.00 |
| 2 | C1-C2-O4-C5 13°; C2-O4-C5-N6 55°; N6-C7-C8-C9 0° | 12.05 |
| 3 | C1-C2-O4-C5 -175°; C2-O4-C5-N6 90°; N6-C7-C8-C9 -178° | 15.78 |
| 4 | C1-C2-O4-C5 19°; C2-O4-C5-N6 37°; N6-C7-C8-C9 174° | 23.87 |

CC(=O)Oc1nc(C(N)=O)cs1

| conformer | shape | relative energy (kJ/mol) |
| --- | --- | --- |
| 1 | C1-C2-O4-C5 -176°; C2-O4-C5-N6 86°; N6-C7-C8-N9 0°; C7-C8-N9-H16 -2° | 0.00 |
| 2 | C1-C2-O4-C5 -11°; C2-O4-C5-N6 -63°; N6-C7-C8-N9 -1°; C7-C8-N9-H16 -5° | 12.17 |

CC(=O)Oc1nc(CN)cs1

| conformer | shape | relative energy (kJ/mol) |
| --- | --- | --- |
| 1 | C1-C2-O4-C5 -179°; C2-O4-C5-N6 -179°; N6-C7-C8-N9 -57°; C7-C8-N9-H17 172° | 0.00 |
| 2 | C1-C2-O4-C5 175°; C2-O4-C5-N6 -82°; N6-C7-C8-N9 60°; C7-C8-N9-H17 -57° | 2.31 |
| 3 | C1-C2-O4-C5 175°; C2-O4-C5-N6 -83°; N6-C7-C8-N9 -58°; C7-C8-N9-H17 57° | 3.00 |
| 4 | C1-C2-O4-C5 176°; C2-O4-C5-N6 -86°; N6-C7-C8-N9 -59°; C7-C8-N9-H17 55° | 6.68 |

CC(=O)Oc1nc(Cc2ccccc2)cs1

| conformer | shape | relative energy (kJ/mol) |
| --- | --- | --- |
| 1 | C1-C2-O4-C5 178°; C2-O4-C5-N6 179°; N6-C7-C8-C9 -75°; C7-C8-C9-C10 -113° | 0.00 |
| 2 | C1-C2-O4-C5 176°; C2-O4-C5-N6 -85°; N6-C7-C8-C9 -179°; C7-C8-C9-C10 -86° | 2.82 |
| 3 | C1-C2-O4-C5 -175°; C2-O4-C5-N6 87°; N6-C7-C8-C9 74°; C7-C8-C9-C10 111° | 6.63 |
| 4 | C1-C2-O4-C5 173°; C2-O4-C5-N6 -89°; N6-C7-C8-C9 -78°; C7-C8-C9-C10 -119° | 7.09 |
| 5 | C1-C2-O4-C5 -175°; C2-O4-C5-N6 88°; N6-C7-C8-C9 -71°; C7-C8-C9-C10 -102° | 7.26 |